**Computed vibrations (gas phase, harmonic)**

C=C[C@H](N/C=C/Oc1ccccc1)N(C)C, C13H18N2O

Harmonic vibrations (cm^-1): 21, 34, 37, 65, 66, 94, 117, 209, 232, 242, 243, 260, 266, 276, 338, 373, 399, 405, 412, 420, 476, 513, 543, 590, 614, 625, 697, 703, 723, 766, 816, 837, 849, 862, 904, 934, 952, 954, 978, 996, 1016, 1025, 1037, 1043, 1067, 1079, 1098, 1125, 1136, 1165, 1171, 1187, 1194, 1224, 1241, 1278, 1302, 1313, 1318, 1326, 1332, 1341, 1354, 1402, 1437, 1461, 1466, 1490, 1491, 1507, 1511, 1514, 1527, 1529, 1637, 1650, 1690, 1736, 2958, 2961, 2966, 3067, 3083, 3114, 3139, 3140, 3156, 3182, 3189, 3193, 3203, 3208, 3212, 3215, 3235, 3600
Zero-point energy: 760 kJ/mol
Entropy at 298.15 K (vibrations below 60 cm^-1 counted as 60): 540.4 J/(mol K)
Rotational constants (GHz): 1.095, 0.220, 0.212

COC[P@](C)c1nc(C(C)=O)cnc1S(=O)(=O)N[C@@]1(Br)CCCS1, C13H19BrN3O4PS2

Harmonic vibrations (cm^-1): 12, 14, 27, 38, 48, 57, 61, 78, 81, 108, 114, 121, 133, 143, 155, 162, 171, 194, 201, 210, 216, 232, 238, 256, 269, 280, 303, 321, 349, 384, 394, 402, 447, 459, 472, 484, 500, 516, 541, 567, 583, 608, 643, 651, 668, 697, 698, 704, 750, 780, 802, 828, 841, 859, 880, 894, 914, 928, 941, 964, 970, 973, 1001, 1033, 1045, 1059, 1073, 1127, 1129, 1150, 1175, 1184, 1192, 1198, 1204, 1215, 1229, 1274, 1295, 1297, 1298, 1306, 1322, 1343, 1356, 1363, 1404, 1407, 1413, 1459, 1463, 1466, 1472, 1474, 1478, 1482, 1492, 1493, 1498, 1510, 1514, 1560, 1582, 1761, 3002, 3010, 3036, 3054, 3064, 3075, 3080, 3081, 3112, 3124, 3125, 3127, 3142, 3146, 3148, 3152, 3173, 3216, 3496
Zero-point energy: 852 kJ/mol
Entropy at 298.15 K (vibrations below 60 cm^-1 counted as 60): 741.7 J/(mol K)
Rotational constants (GHz): 0.225, 0.135, 0.119

O=C(/C=C\CO)CC(F)F, C6H8F2O2

Harmonic vibrations (cm^-1): 32, 42, 93, 108, 148, 206, 251, 315, 364, 374, 476, 527, 563, 589, 617, 751, 767, 889, 920, 926, 1006, 1050, 1059, 1084, 1090, 1150, 1161, 1223, 1242, 1268, 1337, 1387, 1400, 1433, 1444, 1457, 1466, 1508, 1662, 1735, 3026, 3056, 3110, 3118, 3140, 3160, 3180, 3760
Zero-point energy: 363 kJ/mol
Entropy at 298.15 K (vibrations below 60 cm^-1 counted as 60): 423.6 J/(mol K)
Rotational constants (GHz): 3.278, 0.578, 0.543

COC(=O)[C@]1(C)C[C@H](CCO)C[C@@]2(NN)[C@H](C(C)C)CCC[C@@H]21, C18H34N2O3

Harmonic vibrations (cm^-1): 36, 53, 68, 77, 93, 107, 123, 130, 150, 156, 166, 174, 192, 209, 223, 232, 240, 247, 269, 272, 280, 289, 295, 299, 322, 332, 334, 353, 360, 368, 383, 390, 415, 431, 464, 492, 516, 523, 564, 587, 625, 661, 686, 745, 758, 776, 797, 830, 836, 840, 864, 888, 899, 904, 918, 924, 930, 945, 972, 974, 980, 1000, 1008, 1019, 1026, 1032, 1044, 1064, 1073, 1089, 1100, 1112, 1128, 1132, 1143, 1161, 1168, 1181, 1184, 1186, 1200, 1202, 1212, 1219, 1221, 1239, 1248, 1257, 1275, 1289, 1301, 1309, 1324, 1327, 1334, 1340, 1348, 1359, 1368, 1377, 1384, 1389, 1394, 1396, 1402, 1405, 1408, 1411, 1419, 1420, 1422, 1474, 1477, 1482, 1482, 1494, 1496, 1497, 1498, 1501, 1502, 1505, 1507, 1508, 1509, 1513, 1521, 1530, 1614, 1660, 1752, 2983, 2999, 3000, 3006, 3014, 3019, 3024, 3026, 3032, 3035, 3036, 3037, 3042, 3047, 3059, 3066, 3068, 3074, 3076, 3089, 3096, 3103, 3105, 3120, 3124, 3128, 3135, 3139, 3150, 3181, 3444, 3490, 3524, 3548
Zero-point energy: 1361 kJ/mol
Entropy at 298.15 K (vibrations below 60 cm^-1 counted as 60): 666.7 J/(mol K)
Rotational constants (GHz): 0.311, 0.239, 0.172